Bonds broken and formed, computed (gas phase, 298.15 K, bond dissociation enthalpies in kJ/mol, from a machine-learned potential, ±3 kJ/mol)

C=C(C)c1cccc(C=Cc2ccccc2)c1 + chlorine, ClCl → C=C(C)Cl + Clc1cccc(C=Cc2ccccc2)c1: ΔH -85.6 kJ/mol
  broken: C-C in C=C(C)c1cccc(C=Cc2ccccc2)c1 470.8, Cl-Cl in chlorine, ClCl 242.0
  formed: C-Cl in C=C(C)Cl 393.3, C-Cl in Clc1cccc(C=Cc2ccccc2)c1 405.1

C=CC=Cc1cccc(OC(F)(F)F)c1 + hydrogen bromide, Br → C=CBr + C=Cc1cccc(OC(F)(F)F)c1: ΔH 56.0 kJ/mol
  broken: C-C in C=CC=Cc1cccc(OC(F)(F)F)c1 489.9, Br-H in hydrogen bromide, Br 364.7
  formed: C-Br in C=CBr 333.9, C-H in C=Cc1cccc(OC(F)(F)F)c1 464.7

C=CCC=Cc1cccc(-c2ccco2)c1 + chlorine, ClCl → Clc1cccc(-c2ccco2)c1 + C=CCC=CCl: ΔH -74.0 kJ/mol
  broken: C-C in C=CCC=Cc1cccc(-c2ccco2)c1 489.2, Cl-Cl in chlorine, ClCl 242.0
  formed: C-Cl in Clc1cccc(-c2ccco2)c1 405.4, C-Cl in C=CCC=CCl 399.8

C=CCC=Cc1cccc(CN)c1 + hydrogen, [H][H] → C=CCC=C + aminomethylbenzene, NCc1ccccc1: ΔH -12.4 kJ/mol
  broken: C-C in C=CCC=Cc1cccc(CN)c1 487.9, H-H in hydrogen, [H][H] 435.4
  formed: C-H in C=CCC=C 465.2, C-H in aminomethylbenzene, NCc1ccccc1 470.5